## Heats of reaction, computed (gas phase, 298.15 K, ±0.7 kcal/mol)

| reaction | ΔH (kcal/mol) | ΔG (kcal/mol) | log10 K |
| --- | --- | --- | --- |
| C=COC(C=C)B(O)O + O = C=CC(OC(C)O)B(O)O | -17.3 | -6.3 | 4.6 |
| C[Si](C)(C)C(C(=O)O)C(=O)O + CN = CNC(=O)C(C(=O)O)[Si](C)(C)C + O | -9.1 | -8.9 | 6.5 |
| O=Cc1cccc(C=CCO)c1 + C#N = N#CC(O)c1cccc(C=CCO)c1 | -7.9 | 3.0 | -2.2 |